# Reaction thermochemistry, computed (gas phase, 298.15 K, ±0.03 eV)

{"reaction": "CP(C)c1cc[nH]n1 + chlorine, ClCl = CP(CCl)c1cc[nH]n1 + hydrogen chloride, Cl", "type": "chlorination of a saturated carbon", "reaction_enthalpy_ev": -1.159, "delta_g_ev": -1.131}
{"reaction": "CP(C)c1cc[nH]n1 + nitric acid, O[N+](=O)[O-] = CP(C)c1n[nH]cc1[N+](=O)[O-] + water, O", "type": "nitration of the aromatic ring with nitric acid", "reaction_enthalpy_ev": -1.235, "delta_g_ev": -1.155}
{"reaction": "C#CNC(NC(C)=O)C(=O)O = C#CNCNC(C)=O + carbon dioxide, O=C=O", "type": "loss of carbon dioxide", "reaction_enthalpy_ev": -0.278, "delta_g_ev": -0.786}
{"reaction": "C#CNC(NC(C)=O)C(=O)O + methane, C = C#CNCNC(C)=O + acetic acid, CC(=O)O", "type": "exchange of groups with methane", "reaction_enthalpy_ev": 0.116, "delta_g_ev": -0.045}